Geometry of CC(C)COC(=O)CC(N)=O, C7H13NO3 (computed, isolated molecules, Å, at the energy minimum)

Rotational constants (GHz): 3.035, 0.419, 0.389

24
CC(C)COC(=O)CC(N)=O C7H13NO3
C -2.13 1.35 1.29
C -1.99 1.01 -0.19
C -2.57 2.11 -1.06
C -0.54 0.80 -0.57
O -0.03 -0.32 0.18
C 1.25 -0.61 -0.01
O 1.96 0.01 -0.77
C 1.69 -1.76 0.86
C 2.73 -2.72 0.29
N 3.66 -2.17 -0.52
O 2.72 -3.88 0.62
H -1.61 2.29 1.51
H -3.18 1.48 1.56
H -1.71 0.57 1.92
H -2.52 0.08 -0.39
H -2.50 1.86 -2.12
H -3.62 2.27 -0.82
H -2.04 3.05 -0.90
H 0.07 1.68 -0.32
H -0.42 0.59 -1.63
H 2.12 -1.32 1.76
H 0.83 -2.35 1.16
H 3.51 -1.24 -0.89
H 4.32 -2.79 -0.95